## Proton affinities (calculated, gas phase, 298.15 K, ±2 kJ/mol)

### C=CCc1cnn[nH]1

ion formed	atom	proton affinity (kJ/mol)
C=CCc1c[nH+]n[nH]1	N	922
C=CCc1cn[nH+][nH]1	N	876

### CC(=O)Cc1cnn[nH]1

ion formed	atom	proton affinity (kJ/mol)
CC(=O)Cc1c[nH+]n[nH]1	N	932
CC(=O)Cc1cn[nH+][nH]1	N	893
CC(=[OH+])Cc1cnn[nH]1	O	791

### CC(=O)Nn1ccnn1

ion formed	atom	proton affinity (kJ/mol)
CC(=O)Nn1cc[nH+]n1	N	904
CC(=[OH+])Nn1ccnn1	O	846

### CCn1ccnn1

ion formed	atom	proton affinity (kJ/mol)
CCn1cc[nH+]n1	N	927
CCn1ccn[nH+]1	N	876

### COc1ccc(-n2ccnn2)cc1

ion formed	atom	proton affinity (kJ/mol)
COc1ccc(-n2cc[nH+]n2)cc1	N	936
C[OH+]c1ccc(-n2ccnn2)cc1	O	767

### CS(=O)(=O)n1ccnn1

ion formed	atom	proton affinity (kJ/mol)
CS(=O)(=O)n1cc[nH+]n1	N	879
CS(=O)(=O)n1ccn[nH+]1	N	845
CS(=O)(=[OH+])n1ccnn1	O	755

### Cc1ccc(-n2ccnn2)cc1

ion formed	atom	proton affinity (kJ/mol)
Cc1ccc(-n2ccn[nH+]2)cc1	N	891

### ClCn1ccnn1

ion formed	atom	proton affinity (kJ/mol)
ClCn1cc[nH+]n1	N	895
ClCn1ccn[nH+]1	N	842

### Clc1ccc(-c2cnn[nH]2)cc1

ion formed	atom	proton affinity (kJ/mol)
Clc1ccc(-c2c[nH+]n[nH]2)cc1	N	913
Clc1ccc(-c2cn[nH+][nH]2)cc1	N	868

### FC(F)(F)c1ccc(-c2cnn[nH]2)cc1

ion formed	atom	proton affinity (kJ/mol)
FC(F)(F)c1ccc(-c2c[nH+]n[nH]2)cc1	N	902
FC(F)(F)c1ccc(-c2cn[nH+][nH]2)cc1	N	855

### FCn1ccnn1

ion formed	atom	proton affinity (kJ/mol)
FCn1cc[nH+]n1	N	888
FCn1ccn[nH+]1	N	834

### Fc1ccc(-c2cnn[nH]2)cc1

ion formed	atom	proton affinity (kJ/mol)
Fc1ccc(-c2c[nH+]n[nH]2)cc1	N	914
Fc1ccc(-c2cn[nH+][nH]2)cc1	N	869